# Effects of one substituent (computed, gas phase, 298.15 K, machine-learned potential, ±0.6 kcal/mol)

## Addition of methanol to the carbonyl group with CO

substituent	molecule	product	reaction enthalpy (kcal/mol)
ethynyl	C#CC(O)C(=O)C[N+](=O)[O-]	C#CC(O)C(O)(C[N+](=O)[O-])OC	-15.9
cyclobutyl	O=C(C[N+](=O)[O-])C(O)C1CCC1	COC(O)(C[N+](=O)[O-])C(O)C1CCC1	-14.1
isopropenyl	C=C(C)C(O)C(=O)C[N+](=O)[O-]	C=C(C)C(O)C(O)(C[N+](=O)[O-])OC	-13.6
cyanomethyl	N#CCC(O)C(=O)C[N+](=O)[O-]	COC(O)(C[N+](=O)[O-])C(O)CC#N	-12.8
H	O=C(CO)C[N+](=O)[O-]	COC(O)(CO)C[N+](=O)[O-]	-12.7
2-hydroxyethyl	O=C(C[N+](=O)[O-])C(O)CCO	COC(O)(C[N+](=O)[O-])C(O)CCO	-11.1
4-methoxyphenyl	COc1ccc(C(O)C(=O)C[N+](=O)[O-])cc1	COc1ccc(C(O)C(O)(C[N+](=O)[O-])OC)cc1	-10.9

## Bond dissociation enthalpy

substituent	molecule	product	bond dissociation enthalpy (kcal/mol)
acetoxy	CC(=O)OCC(O)[Si](C)(C)C	CC(=O)OC[C](O)[Si](C)(C)C + [H]	85.7
methylsulfonyl	C[Si](C)(C)C(O)CS(C)(=O)=O	C[Si](C)(C)[C](O)CS(C)(=O)=O + [H]	86.5
tert-butyl	CC(C)(C)CC(O)[Si](C)(C)C	CC(C)(C)C[C](O)[Si](C)(C)C + [H]	86.6
benzyl	C[Si](C)(C)C(O)CCc1ccccc1	C[Si](C)(C)[C](O)CCc1ccccc1 + [H]	86.9
aminomethyl	C[Si](C)(C)C(O)CCN	C[Si](C)(C)[C](O)CCN + [H]	86.9
methylthio	CSCC(O)[Si](C)(C)C	CSC[C](O)[Si](C)(C)C + [H]	87.0
dimethylamino	CN(C)CC(O)[Si](C)(C)C	CN(C)C[C](O)[Si](C)(C)C + [H]	87.1
dimethylphosphino	CP(C)CC(O)[Si](C)(C)C	CP(C)C[C](O)[Si](C)(C)C + [H]	87.2
isopropyl	CC(C)CC(O)[Si](C)(C)C	CC(C)C[C](O)[Si](C)(C)C + [H]	87.7
allyl	C=CCCC(O)[Si](C)(C)C	C=CCC[C](O)[Si](C)(C)C + [H]	87.8
dihydroxyboryl	C[Si](C)(C)C(O)CB(O)O	C[Si](C)(C)[C](O)CB(O)O + [H]	87.8
carbamoyl	C[Si](C)(C)C(O)CC(N)=O	C[Si](C)(C)[C](O)CC(N)=O + [H]	87.8
mercapto	C[Si](C)(C)C(O)CS	C[Si](C)(C)[C](O)CS + [H]	88.0
fluoromethyl	C[Si](C)(C)C(O)CCF	C[Si](C)(C)[C](O)CCF + [H]	88.0
isopropenyl	C=C(C)CC(O)[Si](C)(C)C	C=C(C)C[C](O)[Si](C)(C)C + [H]	88.1
propargyl	C#CCCC(O)[Si](C)(C)C	C#CCC[C](O)[Si](C)(C)C + [H]	88.1
ethyl	CCCC(O)[Si](C)(C)C	CCC[C](O)[Si](C)(C)C + [H]	88.2
difluoromethyl	C[Si](C)(C)C(O)CC(F)F	C[Si](C)(C)[C](O)CC(F)F + [H]	88.2
chloromethyl	C[Si](C)(C)C(O)CCCl	C[Si](C)(C)[C](O)CCCl + [H]	88.3
acetyl	CC(=O)CC(O)[Si](C)(C)C	CC(=O)C[C](O)[Si](C)(C)C + [H]	88.3
nitro	C[Si](C)(C)C(O)C[N+](=O)[O-]	C[Si](C)(C)[C](O)C[N+](=O)[O-] + [H]	88.3
carboxymethyl	C[Si](C)(C)C(O)CCC(=O)O	C[Si](C)(C)[C](O)CCC(=O)O + [H]	88.5
chloro	C[Si](C)(C)C(O)CCl	C[Si](C)(C)[C](O)CCl + [H]	88.6
cyclopropyl	C[Si](C)(C)C(O)CC1CC1	C[Si](C)(C)[C](O)CC1CC1 + [H]	88.6
methoxy	COCC(O)[Si](C)(C)C	COC[C](O)[Si](C)(C)C + [H]	88.7
vinyl	C=CCC(O)[Si](C)(C)C	C=CC[C](O)[Si](C)(C)C + [H]	88.7
4-nitrophenyl	C[Si](C)(C)C(O)Cc1ccc([N+](=O)[O-])cc1	C[Si](C)(C)[C](O)Cc1ccc([N+](=O)[O-])cc1 + [H]	89.0
4-aminophenyl	C[Si](C)(C)C(O)Cc1ccc(N)cc1	C[Si](C)(C)[C](O)Cc1ccc(N)cc1 + [H]	89.1
carboxy	C[Si](C)(C)C(O)CC(=O)O	C[Si](C)(C)[C](O)CC(=O)O + [H]	89.2
4-methylphenyl	Cc1ccc(CC(O)[Si](C)(C)C)cc1	Cc1ccc(C[C](O)[Si](C)(C)C)cc1 + [H]	89.2
4-(trifluoromethyl)phenyl	C[Si](C)(C)C(O)Cc1ccc(C(F)(F)F)cc1	C[Si](C)(C)[C](O)Cc1ccc(C(F)(F)F)cc1 + [H]	89.2
phenyl	C[Si](C)(C)C(O)Cc1ccccc1	C[Si](C)(C)[C](O)Cc1ccccc1 + [H]	89.3
propynyl	CC#CCC(O)[Si](C)(C)C	CC#CC[C](O)[Si](C)(C)C + [H]	89.4
4-methoxyphenyl	COc1ccc(CC(O)[Si](C)(C)C)cc1	COc1ccc(C[C](O)[Si](C)(C)C)cc1 + [H]	89.4
2-furyl	C[Si](C)(C)C(O)Cc1ccco1	C[Si](C)(C)[C](O)Cc1ccco1 + [H]	89.4
4-chlorophenyl	C[Si](C)(C)C(O)Cc1ccc(Cl)cc1	C[Si](C)(C)[C](O)Cc1ccc(Cl)cc1 + [H]	89.4
formyl	C[Si](C)(C)C(O)CC=O	C[Si](C)(C)[C](O)CC=O + [H]	89.5
ethynyl	C#CCC(O)[Si](C)(C)C	C#CC[C](O)[Si](C)(C)C + [H]	89.7
trifluoromethoxy	C[Si](C)(C)C(O)COC(F)(F)F	C[Si](C)(C)[C](O)COC(F)(F)F + [H]	90.1
4-cyanophenyl	C[Si](C)(C)C(O)Cc1ccc(C#N)cc1	C[Si](C)(C)[C](O)Cc1ccc(C#N)cc1 + [H]	90.4

## Proton affinity

substituent	molecule	product	proton affinity (kcal/mol)
nitro	CC(=O)Oc1cnccc1[N+](=O)[O-]	CC(=O)Oc1c[nH+]ccc1[N+](=O)[O-]	210.9
cyano	CC(=O)Oc1cnccc1C#N	CC(=O)Oc1c[nH+]ccc1C#N	212.6
methylsulfonyl	CC(=O)Oc1cnccc1S(C)(=O)=O	CC(=O)Oc1c[nH+]ccc1S(C)(=O)=O	215.4
trifluoromethyl	CC(=O)Oc1cnccc1C(F)(F)F	CC(=O)Oc1c[nH+]ccc1C(F)(F)F	215.6
formyl	CC(=O)Oc1cnccc1C=O	CC(=O)Oc1c[nH+]ccc1C=O	217.4
carboxy	CC(=O)Oc1cnccc1C(=O)O	CC(=O)Oc1c[nH+]ccc1C(=O)O	218.3
fluoro	CC(=O)Oc1cnccc1F	CC(=O)Oc1c[nH+]ccc1F	219.3
chloro	CC(=O)Oc1cnccc1Cl	CC(=O)Oc1c[nH+]ccc1Cl	220.1
acetyl	CC(=O)Oc1cnccc1C(C)=O	CC(=O)Oc1c[nH+]ccc1C(C)=O	220.2
bromo	CC(=O)Oc1cnccc1Br	CC(=O)Oc1c[nH+]ccc1Br	220.5
carbamoyl	CC(=O)Oc1cnccc1C(N)=O	CC(=O)Oc1c[nH+]ccc1C(N)=O	220.7
methoxycarbonyl	COC(=O)c1ccncc1OC(C)=O	COC(=O)c1cc[nH+]cc1OC(C)=O	220.8
ethynyl	C#Cc1ccncc1OC(C)=O	C#Cc1cc[nH+]cc1OC(C)=O	222.8
H	CC(=O)Oc1cccnc1 (3-acetoxypyridine)	CC(=O)Oc1ccc[nH+]c1	223.5
acetoxy	CC(=O)Oc1ccncc1OC(C)=O	CC(=O)Oc1cc[nH+]cc1OC(C)=O	225.6
hydroxymethyl	CC(=O)Oc1cnccc1CO	CC(=O)Oc1c[nH+]ccc1CO	225.7
mercapto	CC(=O)Oc1cnccc1S	CC(=O)Oc1c[nH+]ccc1S	226.3
methyl	CC(=O)Oc1cnccc1C	CC(=O)Oc1c[nH+]ccc1C	226.5
hydroxy	CC(=O)Oc1cnccc1O	CC(=O)Oc1c[nH+]ccc1O	226.5
vinyl	C=Cc1ccncc1OC(C)=O	C=Cc1cc[nH+]cc1OC(C)=O	226.8
phenyl	CC(=O)Oc1cnccc1-c1ccccc1	CC(=O)Oc1c[nH+]ccc1-c1ccccc1	227.3
ethyl	CCc1ccncc1OC(C)=O	CCc1cc[nH+]cc1OC(C)=O	227.4
isopropyl	CC(=O)Oc1cnccc1C(C)C	CC(=O)Oc1c[nH+]ccc1C(C)C	227.9
cyclopropyl	CC(=O)Oc1cnccc1C1CC1	CC(=O)Oc1c[nH+]ccc1C1CC1	227.9
benzyl	CC(=O)Oc1cnccc1Cc1ccccc1	CC(=O)Oc1c[nH+]ccc1Cc1ccccc1	228.1
aminomethyl	CC(=O)Oc1cnccc1CN	CC(=O)Oc1c[nH+]ccc1CN	228.1
tert-butyl	CC(=O)Oc1cnccc1C(C)(C)C	CC(=O)Oc1c[nH+]ccc1C(C)(C)C	228.5
methoxy	COc1ccncc1OC(C)=O	COc1cc[nH+]cc1OC(C)=O	229.5
methylthio	CSc1ccncc1OC(C)=O	CSc1cc[nH+]cc1OC(C)=O	230.4
acetamido	CC(=O)Nc1ccncc1OC(C)=O	CC(=O)Nc1cc[nH+]cc1OC(C)=O	231.3
amino	CC(=O)Oc1cnccc1N	CC(=O)Oc1c[nH+]ccc1N	234.6
dimethylamino	CC(=O)Oc1cnccc1N(C)C	CC(=O)Oc1c[nH+]ccc1N(C)C	236.7